**Deprotonation enthalpies, computed (isolated molecules, 298.15 K, ±0.5 kcal/mol)**

C#CCC(C)(C)S(C)(=O)=O:

ion formed	atom	deprotonation enthalpy (kcal/mol)
C#CCC(C)(C)S([CH2-])(=O)=O	C	361.4
[C-]#CCC(C)(C)S(C)(=O)=O	C	366.3

NC(=O)CON=O:

ion formed	atom	deprotonation enthalpy (kcal/mol)
[NH-]C(=O)CON=O	N	352.2
NC(=O)[CH-]ON=O	C	364.3

CC1CC(=O)N(C(N)=O)C1:

ion formed	atom	deprotonation enthalpy (kcal/mol)
CC1[CH-]C(=O)N(C(N)=O)C1	C	358.8
CC1CC(=O)N(C([NH-])=O)C1	N	360.6

COP(=O)(OC)OCS:

ion formed	atom	deprotonation enthalpy (kcal/mol)
COP(=O)(OC)OC[S-]	S	340.0

NCc1cc[nH]c1Cl:

ion formed	atom	deprotonation enthalpy (kcal/mol)
NCc1cc[n-]c1Cl	N	343.9
[NH-]Cc1cc[nH]c1Cl	N	395.1

C[Si](C)(C)C1CCC=CC1CC(=O)O:

ion formed	atom	deprotonation enthalpy (kcal/mol)
C[Si](C)(C)C1CCC=CC1CC(=O)[O-]	O	340.9
C[Si](C)(C)C1CCC=CC1[CH-]C(=O)O	C	359.8